# Bond dissociation enthalpies, computed (gas phase, 298.15 K, some bonds left out, from a machine-learned potential, ±2 kJ/mol)

## COC(CCC#N)(OC)OC(F)(F)F

bond	radicals formed	bond dissociation enthalpy (kJ/mol)
C-O	methyl radical, [CH3] + COC([O])(CCC#N)OC(F)(F)F	369
C-O	methoxy radical, C[O] + CO[C](CCC#N)OC(F)(F)F	380
C-C	CO[C](OC)OC(F)(F)F + [CH2]CC#N	375
C-C	[CH2]C(OC)(OC)OC(F)(F)F + [CH2]C#N	354
C-C	[CH2]CC(OC)(OC)OC(F)(F)F + [C]#N	506
C-O	CO[C](CCC#N)OC + [O]C(F)(F)F	419
C-O	COC([O])(CCC#N)OC + F[C](F)F	437
C-F	COC(CCC#N)(OC)O[C](F)F + fluorine atom, [F]	528
C-H	[CH2]OC(CCC#N)(OC)OC(F)(F)F + hydrogen atom, [H]	410
C-H	COC([CH]CC#N)(OC)OC(F)(F)F + hydrogen atom, [H]	424
C-H	COC(C[CH]C#N)(OC)OC(F)(F)F + hydrogen atom, [H]	388

## COC(CCC#N)(OC)S(C)=O

bond	radicals formed	bond dissociation enthalpy (kJ/mol)
C-O	methoxy radical, C[O] + CO[C](CCC#N)S(C)=O	364
C-C	CO[C](OC)S(C)=O + [CH2]CC#N	363
C-C	[CH2]C(OC)(OC)S(C)=O + [CH2]C#N	343
C-C	[CH2]CC(OC)(OC)S(C)=O + [C]#N	505
C-S	CO[C](CCC#N)OC + C[S]=O	198
C-S	COC(CCC#N)(OC)[S]=O + methyl radical, [CH3]	226
C-H	[CH2]OC(CCC#N)(OC)S(C)=O + hydrogen atom, [H]	411
C-H	COC([CH]CC#N)(OC)S(C)=O + hydrogen atom, [H]	404
C-H	COC(C[CH]C#N)(OC)S(C)=O + hydrogen atom, [H]	388
C-H	[CH2]S(=O)C(CCC#N)(OC)OC + hydrogen atom, [H]	421

## COC(CCC(=O)O)(CC(=O)O)OC

bond	radicals formed	bond dissociation enthalpy (kJ/mol)
C-O	methyl radical, [CH3] + COC([O])(CCC(=O)O)CC(=O)O	347
C-O	methoxy radical, C[O] + CO[C](CCC(=O)O)CC(=O)O	370
C-C	CO[C](CC(=O)O)OC + [CH2]CC(=O)O	363
C-C	[CH2]C(CC(=O)O)(OC)OC + [CH2]C(=O)O	361
C-C	[CH2]CC(CC(=O)O)(OC)OC + O=[C]O	381
C-O	COC(CC[C]=O)(CC(=O)O)OC + hydroxyl radical, [OH]	454
C-C	CO[C](CCC(=O)O)OC + [CH2]C(=O)O	340
C-C	[CH2]C(CCC(=O)O)(OC)OC + O=[C]O	384
C-O	COC(C[C]=O)(CCC(=O)O)OC + hydroxyl radical, [OH]	455
C-H	[CH2]OC(CCC(=O)O)(CC(=O)O)OC + hydrogen atom, [H]	404
C-H	COC([CH]CC(=O)O)(CC(=O)O)OC + hydrogen atom, [H]	413
C-H	COC(C[CH]C(=O)O)(CC(=O)O)OC + hydrogen atom, [H]	390
O-H	COC(CCC([O])=O)(CC(=O)O)OC + hydrogen atom, [H]	455
C-H	COC([CH]C(=O)O)(CCC(=O)O)OC + hydrogen atom, [H]	404
O-H	COC(CCC(=O)O)(CC([O])=O)OC + hydrogen atom, [H]	455

## COC(CCC(C)=O)OC

bond	radicals formed	bond dissociation enthalpy (kJ/mol)
C-O	methyl radical, [CH3] + COC([O])CCC(C)=O	344
C-O	methoxy radical, C[O] + CO[CH]CCC(C)=O	374
C-C	CO[CH]OC + [CH2]CC(C)=O	376
C-C	[CH2]C(OC)OC + [CH2]C(C)=O	361
C-C	[CH2]CC(OC)OC + acetyl radical, C[C]=O	353
C-C	COC(CC[C]=O)OC + methyl radical, [CH3]	358
C-H	[CH2]OC(CCC(C)=O)OC + hydrogen atom, [H]	408
C-H	CO[C](CCC(C)=O)OC + hydrogen atom, [H]	403
C-H	COC([CH]CC(C)=O)OC + hydrogen atom, [H]	423
C-H	COC(C[CH]C(C)=O)OC + hydrogen atom, [H]	390
C-H	[CH2]C(=O)CCC(OC)OC + hydrogen atom, [H]	405